A relaxed molecule, computed positions (bohr). Atoms in the order of the SMILES, hydrogens last

21
C6H9NO4S
C 4.893 1.315 -1.552
S 3.067 0.885 1.200
O 4.065 -1.208 2.597
O 2.771 3.302 2.381
C -0.029 -0.037 0.050
C -1.987 0.611 2.060
C -4.697 0.189 1.132
C -5.193 1.607 -1.189
N -5.455 2.721 -3.051
C -0.019 -2.825 -0.576
O -1.145 -4.414 0.584
O 1.391 -3.327 -2.632
H 6.751 1.872 -0.868
H 4.991 -0.444 -2.594
H 4.065 2.825 -2.670
H -0.345 1.053 -1.674
H -1.673 -0.563 3.719
H -1.729 2.576 2.602
H -5.038 -1.806 0.772
H -6.027 0.805 2.577
H 1.341 -5.137 -2.871

SMILES: CS(=O)(=O)[C@H](CCC#N)C(=O)O